Enthalpies of isomers of C9H14O2S, computed (isolated molecules, 298.15 K, machine-learned potential, ±0.2 kcal/mol)

isomer: enthalpy above the lowest of these (kcal/mol)
- C=C/C=C(/C(=O)[S@](C)=O)C(C)C: 0.0
- C=C/C=C(\C(=O)[S@](C)=O)C(C)C: 2.1